**Bonds broken and formed, computed (isolated molecules, 298.15 K, bond dissociation enthalpies in kJ/mol, from a machine-learned potential, ±2 kJ/mol)**

C=CC1CC1c1ccc(C#N)cc1 + hydrogen ([H][H]) -> ethylene (C=C) + (4-cyanophenyl)cyclopropane (N#Cc1ccc(C2CC2)cc1): ΔH -22.0 kJ/mol
  broken: C-C in C=CC1CC1c1ccc(C#N)cc1 458.5, H-H in hydrogen ([H][H]) 435.4
  formed: C-H in ethylene (C=C) 462.1, C-H in (4-cyanophenyl)cyclopropane (N#Cc1ccc(C2CC2)cc1) 453.8